**Reaction thermochemistry, calculated (gas phase, 298.15 K, machine-learned potential, ±3 kJ/mol)**

{"reaction": "CC1NCCC1C=NO + ClCl (chlorine) = CC1NCCC1(Cl)C=NO + Cl (hydrogen chloride)", "type": "chlorination of a saturated carbon", "heat_of_reaction_kj_per_mol": -128.7}
{"reaction": "O=C(O)CC[N+](=O)[O-] + ClCl (chlorine) = O=C(O)CC(Cl)[N+](=O)[O-] + Cl (hydrogen chloride)", "type": "chlorination of a saturated carbon", "heat_of_reaction_kj_per_mol": -99.2}
{"reaction": "COCNCCO = C=CNCOC + O (water)", "type": "loss of water", "heat_of_reaction_kj_per_mol": 27.3}
{"reaction": "C=CC=CCN(C)C + C=C (ethylene) = CN(C)CC1C=CCCC1", "type": "Diels-Alder reaction with ethylene", "heat_of_reaction_kj_per_mol": -161.7}
{"reaction": "O=C1OCC1[N+](=O)[O-] + ClCl (chlorine) = O=C1OC(Cl)C1[N+](=O)[O-] + Cl (hydrogen chloride)", "type": "chlorination of a saturated carbon", "heat_of_reaction_kj_per_mol": -115.3}
{"reaction": "COCNCS(C)(=O)=O + ClCl (chlorine) = COCNCS(=O)(=O)CCl + Cl (hydrogen chloride)", "type": "chlorination of a saturated carbon", "heat_of_reaction_kj_per_mol": -88.4}